**Enthalpies of isomers (calculated, gas phase, 298.15 K)**

C3H5O5P (±0.8 kJ/mol)

isomer: relative enthalpy (kJ/mol)
O=C/C=C/OP(=O)(O)O: 1.0
O=C/C=C\OP(=O)(O)O: 0.0

C11H21N3Si (±3 kJ/mol)

CC[C@@H]1CCCc2nn([Si](C)(C)C)nc21: 0.0
CN(C)[C@@H]1C[C@@H]([Si](C)(C)C)c2c[nH]nc21: 151.7

C12H17NO (±1 kJ/mol)

Nc1ccc([C@H]2CC[C@@H](O)CC2)cc1: 1.5
Nc1ccc([C@H]2CC[C@H](O)CC2)cc1: 0.0

C9H14S (±0.8 kJ/mol)

CC[C@H]1C=C[C@@H](SC)C=C1: 1.7
CC[C@H]1C=C[C@H](SC)C=C1: 0.0